Conformers, calculated (isolated molecules, atoms numbered as in the SMILES, hydrogens last, from a machine-learned potential, ±0.1 kcal/mol)

**C#CCC/C(O)=C\Cl**

| conformer | shape | energy above the lowest (kcal/mol) |
| --- | --- | --- |
| 1 | C2-C3-C4-C5 -62°; C3-C4-C5-O6 75°; C4-C5-O6-H14 -31° | 0.00 |
| 2 | C2-C3-C4-C5 -178°; C3-C4-C5-O6 74°; C4-C5-O6-H14 -177° | 0.75 |
| 3 | C2-C3-C4-C5 63°; C3-C4-C5-O6 63°; C4-C5-O6-H14 -176° | 0.85 |
| 4 | C2-C3-C4-C5 -60°; C3-C4-C5-O6 101°; C4-C5-O6-H14 -175° | 1.73 |
| 5 | C2-C3-C4-C5 -175°; C3-C4-C5-O6 78°; C4-C5-O6-H14 22° | 2.06 |

**C#CCC/C(O)=C\N(C)C**

| conformer | shape | energy above the lowest (kcal/mol) |
| --- | --- | --- |
| 1 | C2-C3-C4-C5 67°; C3-C4-C5-O6 -68°; C4-C5-O6-H16 21°; C5-C7-N8-C9 123° | 0.00 |
| 2 | C2-C3-C4-C5 -69°; C3-C4-C5-O6 64°; C4-C5-O6-H16 -17°; C5-C7-N8-C9 124° | 0.00 |
| 3 | C2-C3-C4-C5 -173°; C3-C4-C5-O6 159°; C4-C5-O6-H16 175°; C5-C7-N8-C9 -113° | 2.79 |
| 4 | C2-C3-C4-C5 67°; C3-C4-C5-O6 63°; C4-C5-O6-H16 -171°; C5-C7-N8-C9 3° | 3.48 |

**C#CCC/C(O)=C/S(C)(=O)=O**

| conformer | shape | energy above the lowest (kcal/mol) |
| --- | --- | --- |
| 1 | C2-C3-C4-C5 -63°; C3-C4-C5-O6 -63°; C4-C5-O6-H17 -178°; C5-C7-S8-C9 104°; hydrogen bond O6-H···O11 1.74 Å | 0.00 |
| 2 | C2-C3-C4-C5 65°; C3-C4-C5-O6 63°; C4-C5-O6-H17 -176°; C5-C7-S8-C9 110°; hydrogen bond O6-H···O11 1.74 Å | 0.56 |
| 3 | C2-C3-C4-C5 -180°; C3-C4-C5-O6 59°; C4-C5-O6-H17 -176°; C5-C7-S8-C9 107°; hydrogen bond O6-H···O10 1.74 Å | 0.58 |
| 4 | C2-C3-C4-C5 68°; C3-C4-C5-O6 180°; C4-C5-O6-H17 -176°; C5-C7-S8-C9 107°; hydrogen bond O6-H···O10 1.74 Å | 0.87 |
| 5 | C2-C3-C4-C5 180°; C3-C4-C5-O6 -180°; C4-C5-O6-H17 -176°; C5-C7-S8-C9 108°; hydrogen bond O6-H···O11 1.74 Å | 1.32 |

**C#CCC/C(O)=C\S(C)(=O)=O**

| conformer | shape | energy above the lowest (kcal/mol) |
| --- | --- | --- |
| 1 | C2-C3-C4-C5 66°; C3-C4-C5-O6 -73°; C4-C5-O6-H17 18°; C5-C7-S8-C9 96° | 0.00 |
| 2 | C2-C3-C4-C5 -70°; C3-C4-C5-O6 59°; C4-C5-O6-H17 -9°; C5-C7-S8-C9 113° | 0.75 |
| 3 | C2-C3-C4-C5 -69°; C3-C4-C5-O6 59°; C4-C5-O6-H17 -9°; C5-C7-S8-C9 118° | 0.77 |
| 4 | C2-C3-C4-C5 -173°; C3-C4-C5-O6 81°; C4-C5-O6-H17 -176°; C5-C7-S8-C9 -89° | 1.12 |

**C#CCC/C(O)=C/SC**

| conformer | shape | energy above the lowest (kcal/mol) |
| --- | --- | --- |
| 1 | C2-C3-C4-C5 -63°; C3-C4-C5-O6 -61°; C4-C5-O6-H15 180°; C5-C7-S8-C9 101° | 0.00 |
| 2 | C2-C3-C4-C5 -179°; C3-C4-C5-O6 62°; C4-C5-O6-H15 -179°; C5-C7-S8-C9 105° | 0.26 |
| 3 | C2-C3-C4-C5 180°; C3-C4-C5-O6 61°; C4-C5-O6-H15 179°; C5-C7-S8-C9 -103° | 0.31 |
| 4 | C2-C3-C4-C5 -180°; C3-C4-C5-O6 179°; C4-C5-O6-H15 179°; C5-C7-S8-C9 -104° | 1.03 |
| 5 | C2-C3-C4-C5 -68°; C3-C4-C5-O6 177°; C4-C5-O6-H15 179°; C5-C7-S8-C9 -104° | 1.10 |

**C#CCC/C(O)=C\SC**

| conformer | shape | energy above the lowest (kcal/mol) |
| --- | --- | --- |
| 1 | C2-C3-C4-C5 63°; C3-C4-C5-O6 59°; C4-C5-O6-H15 -178°; C5-C7-S8-C9 107° | 0.00 |
| 2 | C2-C3-C4-C5 66°; C3-C4-C5-O6 -70°; C4-C5-O6-H15 19°; C5-C7-S8-C9 119° | 0.31 |
| 3 | C2-C3-C4-C5 64°; C3-C4-C5-O6 71°; C4-C5-O6-H15 -175°; C5-C7-S8-C9 -124° | 0.45 |
| 4 | C2-C3-C4-C5 -176°; C3-C4-C5-O6 77°; C4-C5-O6-H15 -176°; C5-C7-S8-C9 -116° | 0.49 |
| 5 | C2-C3-C4-C5 -178°; C3-C4-C5-O6 63°; C4-C5-O6-H15 -180°; C5-C7-S8-C9 113° | 0.75 |